# Conformers, calculated (isolated molecules, atoms numbered as in the SMILES, hydrogens last, ±0.4 kJ/mol)

## C=C[C@@H](OC/C=C\C#N)C(C)C

conformer  shape                                                                                         relative energy (kJ/mol)
1          C1-C2-C3-O4 114°; C2-C3-O4-C5 -78°; C3-O4-C5-C6 -82°; O4-C5-C6-C7 117°; C2-C3-C10-C11 180°    0.00
2          C1-C2-C3-O4 120°; C2-C3-O4-C5 -75°; C3-O4-C5-C6 -81°; O4-C5-C6-C7 119°; C2-C3-C10-C11 -59°    2.54
3          C1-C2-C3-O4 116°; C2-C3-O4-C5 -72°; C3-O4-C5-C6 180°; O4-C5-C6-C7 136°; C2-C3-C10-C11 58°     3.10
4          C1-C2-C3-O4 117°; C2-C3-O4-C5 -71°; C3-O4-C5-C6 179°; O4-C5-C6-C7 -140°; C2-C3-C10-C11 -179°  3.72
5          C1-C2-C3-O4 124°; C2-C3-O4-C5 -71°; C3-O4-C5-C6 178°; O4-C5-C6-C7 137°; C2-C3-C10-C11 172°    5.66

## CS(=O)(=O)[C@@H]1C(=O)NC(=O)[C@@H]1c1ccccc1

conformer  shape                                   relative energy (kJ/mol)
1          C1-S2-C5-C6 -61°; C9-C11-C12-C13 147°   0.00
2          C1-S2-C5-C6 49°; C9-C11-C12-C13 149°    5.68
3          C1-S2-C5-C6 -173°; C9-C11-C12-C13 153°  6.98
4          C1-S2-C5-C6 168°; C9-C11-C12-C13 116°   19.85
5          C1-S2-C5-C6 62°; C9-C11-C12-C13 161°    20.08

## CS(=O)(=O)[C@@H]1C(=O)NC(=O)[C@H]1c1ccccc1

conformer  shape                                   relative energy (kJ/mol)
1          C1-S2-C5-C6 -66°; C9-C11-C12-C13 -158°  0.00
2          C1-S2-C5-C6 41°; C9-C11-C12-C13 29°     17.04
3          C1-S2-C5-C6 -177°; C9-C11-C12-C13 72°   20.11

## Nc1csc([N+](=O)[O-])c1C(=O)NO

conformer  shape                                                                                                                                                                                                    relative energy (kJ/mol)
1          H14-N1-C2-C3 157°; S4-C5-N6-O7 173°; C5-C9-C10-O11 -153°; C9-C10-N12-O13 -177°; C10-N12-O13-H18 -4°; hydrogen bond N1-H···O11 1.94 Å; hydrogen bond N12-H···O7 1.81 Å; hydrogen bond O13-H···O11 1.93 Å  0.00
2          H14-N1-C2-C3 -20°; S4-C5-N6-O7 -180°; C5-C9-C10-O11 128°; C9-C10-N12-O13 -6°; C10-N12-O13-H18 88°; hydrogen bond N1-H···O11 2.13 Å; hydrogen bond O13-H···O7 1.93 Å                                      11.74
3          H14-N1-C2-C3 -15°; S4-C5-N6-O7 17°; C5-C9-C10-O11 54°; C9-C10-N12-O13 28°; C10-N12-O13-H18 -93°                                                                                                          25.28